Bond dissociation enthalpies (calculated, gas phase, 298.15 K, some bonds left out, machine-learned potential, ±1.9 kJ/mol):

**CP(C)C1C=N1**

{"bond": "C-P", "radicals_formed": "methyl radical, [CH3] + C[P]C1C=N1", "bond_dissociation_enthalpy_kj_per_mol": 303.7}
{"bond": "C-P", "radicals_formed": "C[P]C + [CH]1C=N1", "bond_dissociation_enthalpy_kj_per_mol": 319.4}
{"bond": "C-H", "radicals_formed": "[CH2]P(C)C1C=N1 + hydrogen atom, [H]", "bond_dissociation_enthalpy_kj_per_mol": 410.2}
{"bond": "C-H", "radicals_formed": "CP(C)[C]1C=N1 + hydrogen atom, [H]", "bond_dissociation_enthalpy_kj_per_mol": 401.0}
{"bond": "C-H", "radicals_formed": "CP(C)C1[C]=N1 + hydrogen atom, [H]", "bond_dissociation_enthalpy_kj_per_mol": 404.6}

**CSCCCCN=[N+]=[N-]**

{"bond": "C-S", "radicals_formed": "methyl radical, [CH3] + [N-]=[N+]=NCCCC[S]", "bond_dissociation_enthalpy_kj_per_mol": 307.4}
{"bond": "C-S", "radicals_formed": "C[S] + [CH2]CCCN=[N+]=[N-]", "bond_dissociation_enthalpy_kj_per_mol": 306.4}
{"bond": "C-C", "radicals_formed": "[CH2]SC + [CH2]CCN=[N+]=[N-]", "bond_dissociation_enthalpy_kj_per_mol": 344.3}
{"bond": "C-C", "radicals_formed": "[CH2]CSC + [CH2]CN=[N+]=[N-]", "bond_dissociation_enthalpy_kj_per_mol": 375.4}
{"bond": "C-C", "radicals_formed": "[CH2]CCSC + [CH2]N=[N+]=[N-]", "bond_dissociation_enthalpy_kj_per_mol": 342.5}
{"bond": "C-N", "radicals_formed": "[CH2]CCCSC + [N]=[N+]=[N-]", "bond_dissociation_enthalpy_kj_per_mol": 305.5}
{"bond": "C-H", "radicals_formed": "[CH2]SCCCCN=[N+]=[N-] + hydrogen atom, [H]", "bond_dissociation_enthalpy_kj_per_mol": 391.9}
{"bond": "C-H", "radicals_formed": "CS[CH]CCCN=[N+]=[N-] + hydrogen atom, [H]", "bond_dissociation_enthalpy_kj_per_mol": 390.6}
{"bond": "C-H", "radicals_formed": "CSC[CH]CCN=[N+]=[N-] + hydrogen atom, [H]", "bond_dissociation_enthalpy_kj_per_mol": 410.6}
{"bond": "C-H", "radicals_formed": "CSCC[CH]CN=[N+]=[N-] + hydrogen atom, [H]", "bond_dissociation_enthalpy_kj_per_mol": 415.6}
{"bond": "C-H", "radicals_formed": "CSCCC[CH]N=[N+]=[N-] + hydrogen atom, [H]", "bond_dissociation_enthalpy_kj_per_mol": 380.8}

**C#CC=Cc1nncs1**

{"bond": "C-C", "radicals_formed": "[C]#C + [CH]=Cc1nncs1", "bond_dissociation_enthalpy_kj_per_mol": 582.7}
{"bond": "C-C", "radicals_formed": "[CH]=CC#C + [c]1nncs1", "bond_dissociation_enthalpy_kj_per_mol": 513.4}
{"bond": "C-H", "radicals_formed": "C#C[C]=Cc1nncs1 + hydrogen atom, [H]", "bond_dissociation_enthalpy_kj_per_mol": 428.4}
{"bond": "C-H", "radicals_formed": "C#CC=[C]c1nncs1 + hydrogen atom, [H]", "bond_dissociation_enthalpy_kj_per_mol": 462.7}
{"bond": "C-H", "radicals_formed": "C#CC=Cc1nn[c]s1 + hydrogen atom, [H]", "bond_dissociation_enthalpy_kj_per_mol": 475.5}

**C=CCN=CCCl**

{"bond": "C-C", "radicals_formed": "vinyl radical, [CH]=C + [CH2]N=CCCl", "bond_dissociation_enthalpy_kj_per_mol": 368.5}
{"bond": "C-N", "radicals_formed": "allyl radical, [CH2]C=C + [N]=CCCl", "bond_dissociation_enthalpy_kj_per_mol": 258.2}
{"bond": "C-C", "radicals_formed": "[CH]=NCC=C + [CH2]Cl", "bond_dissociation_enthalpy_kj_per_mol": 366.5}
{"bond": "C-Cl", "radicals_formed": "[CH2]C=NCC=C + chlorine atom, [Cl]", "bond_dissociation_enthalpy_kj_per_mol": 301.9}
{"bond": "C-H", "radicals_formed": "[CH]=CCN=CCCl + hydrogen atom, [H]", "bond_dissociation_enthalpy_kj_per_mol": 465.4}
{"bond": "C-H", "radicals_formed": "C=[C]CN=CCCl + hydrogen atom, [H]", "bond_dissociation_enthalpy_kj_per_mol": 456.2}
{"bond": "C-H", "radicals_formed": "C=C[CH]N=CCCl + hydrogen atom, [H]", "bond_dissociation_enthalpy_kj_per_mol": 317.4}
{"bond": "C-H", "radicals_formed": "C=CCN=[C]CCl + hydrogen atom, [H]", "bond_dissociation_enthalpy_kj_per_mol": 415.3}
{"bond": "C-H", "radicals_formed": "C=CCN=C[CH]Cl + hydrogen atom, [H]", "bond_dissociation_enthalpy_kj_per_mol": 364.3}